Calculated conformers (isolated molecules, atoms numbered as in the SMILES, hydrogens last, from a machine-learned potential, ±0.1 kcal/mol)

**O=C(O)[C@H](C[N+](=O)[O-])c1ccncc1**

| conformer | shape | ΔE (kcal/mol) |
| --- | --- | --- |
| 1 | O1-C2-O3-H15 -1°; O1-C2-C4-C5 30°; C2-C4-C5-N6 65°; C4-C5-N6-O7 1°; C2-C4-C9-C10 53° | 0.00 |
| 2 | O1-C2-O3-H15 1°; O1-C2-C4-C5 17°; C2-C4-C5-N6 176°; C4-C5-N6-O7 133°; C2-C4-C9-C10 50° | 0.67 |
| 3 | O1-C2-O3-H15 2°; O1-C2-C4-C5 -152°; C2-C4-C5-N6 59°; C4-C5-N6-O7 2°; C2-C4-C9-C10 -116° | 1.80 |
| 4 | O1-C2-O3-H15 -3°; O1-C2-C4-C5 140°; C2-C4-C5-N6 -65°; C4-C5-N6-O7 38°; C2-C4-C9-C10 -138° | 2.43 |
| 5 | O1-C2-O3-H15 -1°; O1-C2-C4-C5 -143°; C2-C4-C5-N6 173°; C4-C5-N6-O7 134°; C2-C4-C9-C10 -121° | 2.45 |

**Nc1ccc([C@H]2COC(=O)[C@H]2c2ccco2)cc1**

| conformer | shape | ΔE (kcal/mol) |
| --- | --- | --- |
| 1 | H19-N1-C2-C3 -157°; C4-C5-C6-C7 -31°; C9-C11-C12-C13 9° | 0.00 |
| 2 | H19-N1-C2-C3 157°; C4-C5-C6-C7 -50°; C9-C11-C12-C13 -140° | 0.63 |
| 3 | H19-N1-C2-C3 -26°; C4-C5-C6-C7 -50°; C9-C11-C12-C13 21° | 0.87 |
| 4 | H19-N1-C2-C3 27°; C4-C5-C6-C7 154°; C9-C11-C12-C13 -134° | 1.75 |
| 5 | H19-N1-C2-C3 -26°; C4-C5-C6-C7 -5°; C9-C11-C12-C13 -123° | 1.88 |

**Nc1ccc([C@H]2COC(=O)[C@@H]2c2ccco2)cc1**

| conformer | shape | ΔE (kcal/mol) |
| --- | --- | --- |
| 1 | H19-N1-C2-C3 27°; C4-C5-C6-C7 -53°; C9-C11-C12-C13 119° | 0.00 |
| 2 | H19-N1-C2-C3 -26°; C4-C5-C6-C7 120°; C9-C11-C12-C13 -7° | 0.37 |
| 3 | H19-N1-C2-C3 26°; C4-C5-C6-C7 -59°; C9-C11-C12-C13 3° | 0.41 |
| 4 | H19-N1-C2-C3 -156°; C4-C5-C6-C7 -33°; C9-C11-C12-C13 8° | 0.60 |

**C[Si](C)(C)C(=O)c1cccc2ccccc12**

| conformer | shape | ΔE (kcal/mol) |
| --- | --- | --- |
| 1 | C1-Si2-C5-O6 -140°; Si2-C5-C7-C8 27° | 0.00 |
| 2 | C1-Si2-C5-O6 -18°; Si2-C5-C7-C8 -44° | 0.81 |
| 3 | C1-Si2-C5-O6 48°; Si2-C5-C7-C8 121° | 0.92 |

**NC(=O)CNC[N+](=O)[O-]**

| conformer | shape | ΔE (kcal/mol) |
| --- | --- | --- |
| 1 | H10-N1-C2-O3 -7°; N1-C2-C4-N5 17°; C2-C4-N5-C6 82°; C4-N5-C6-N7 68°; N5-C6-N7-O8 -162° | 0.00 |
| 2 | H10-N1-C2-O3 173°; N1-C2-C4-N5 -14°; C2-C4-N5-C6 157°; C4-N5-C6-N7 65°; N5-C6-N7-O8 -160° | 0.23 |
| 3 | H10-N1-C2-O3 160°; N1-C2-C4-N5 161°; C2-C4-N5-C6 -89°; C4-N5-C6-N7 60°; N5-C6-N7-O8 -75° | 1.67 |
| 4 | H10-N1-C2-O3 -4°; N1-C2-C4-N5 171°; C2-C4-N5-C6 -66°; C4-N5-C6-N7 -91°; N5-C6-N7-O8 33° | 3.03 |

**NC(=O)C(=O)C(=O)c1ccc(C(F)(F)F)cc1**

| conformer | shape | ΔE (kcal/mol) |
| --- | --- | --- |
| 1 | H18-N1-C2-O3 -175°; N1-C2-C4-O5 -14°; C2-C4-C6-O7 -72°; C4-C6-C8-C9 0°; C10-C11-C12-F13 -104° | 0.00 |
| 2 | H18-N1-C2-O3 -1°; N1-C2-C4-O5 -13°; C2-C4-C6-O7 -71°; C4-C6-C8-C9 -2°; C10-C11-C12-F13 -150° | 0.01 |
| 3 | H18-N1-C2-O3 -1°; N1-C2-C4-O5 -13°; C2-C4-C6-O7 -74°; C4-C6-C8-C9 -179°; C10-C11-C12-F13 22° | 0.03 |
| 4 | H18-N1-C2-O3 3°; N1-C2-C4-O5 152°; C2-C4-C6-O7 47°; C4-C6-C8-C9 -171°; C10-C11-C12-F13 -137°; hydrogen bond N1-H···O7 2.05 Å | 2.51 |